Effects of one substituent (calculated, gas phase, 298.15 K, machine-learned potential, ±0.02 eV)

**Bond dissociation enthalpy**

{"substituent": "4-aminophenyl", "molecule": "Nc1ccc(C(Br)CC(F)F)cc1", "product": "Nc1ccc([CH]Br)cc1 + [CH2]C(F)F", "bond_dissociation_enthalpy_ev": 3.452}
{"substituent": "methoxycarbonyl", "molecule": "COC(=O)C(Br)CC(F)F", "product": "COC(=O)[CH]Br + [CH2]C(F)F", "bond_dissociation_enthalpy_ev": 3.710}
{"substituent": "dimethylphosphino", "molecule": "CP(C)C(Br)CC(F)F", "product": "CP(C)[CH]Br + [CH2]C(F)F", "bond_dissociation_enthalpy_ev": 3.787}
{"substituent": "methylsulfonyl", "molecule": "CS(=O)(=O)C(Br)CC(F)F", "product": "CS(=O)(=O)[CH]Br + [CH2]C(F)F", "bond_dissociation_enthalpy_ev": 3.923}
{"substituent": "carboxymethyl", "molecule": "O=C(O)CC(Br)CC(F)F", "product": "O=C(O)C[CH]Br + [CH2]C(F)F", "bond_dissociation_enthalpy_ev": 3.949}
{"substituent": "H", "molecule": "FC(F)CCBr", "product": "[CH2]C(F)F + [CH2]Br", "bond_dissociation_enthalpy_ev": 3.976}

{"substituent": "tert-butyl", "molecule": "CC(C)(C)c1cocc1C(C)(C)C", "product": "CC(C)(C)c1[c]occ1C(C)(C)C + [H]", "bond_dissociation_enthalpy_ev": 5.110}
{"substituent": "benzyl", "molecule": "CC(C)(C)c1cocc1Cc1ccccc1", "product": "CC(C)(C)c1[c]occ1Cc1ccccc1 + [H]", "bond_dissociation_enthalpy_ev": 5.146}
{"substituent": "aminomethyl", "molecule": "CC(C)(C)c1cocc1CN", "product": "CC(C)(C)c1[c]occ1CN + [H]", "bond_dissociation_enthalpy_ev": 5.149}
{"substituent": "ethyl", "molecule": "CCc1cocc1C(C)(C)C", "product": "CCc1co[c]c1C(C)(C)C + [H]", "bond_dissociation_enthalpy_ev": 5.151}
{"substituent": "amino", "molecule": "CC(C)(C)c1cocc1N", "product": "CC(C)(C)c1[c]occ1N + [H]", "bond_dissociation_enthalpy_ev": 5.152}
{"substituent": "methylthio", "molecule": "CSc1cocc1C(C)(C)C", "product": "CSc1co[c]c1C(C)(C)C + [H]", "bond_dissociation_enthalpy_ev": 5.153}
{"substituent": "dimethylamino", "molecule": "CN(C)c1cocc1C(C)(C)C", "product": "CN(C)c1co[c]c1C(C)(C)C + [H]", "bond_dissociation_enthalpy_ev": 5.154}
{"substituent": "cyclopropyl", "molecule": "CC(C)(C)c1cocc1C1CC1", "product": "CC(C)(C)c1[c]occ1C1CC1 + [H]", "bond_dissociation_enthalpy_ev": 5.155}
{"substituent": "methyl", "molecule": "Cc1cocc1C(C)(C)C", "product": "Cc1co[c]c1C(C)(C)C + [H]", "bond_dissociation_enthalpy_ev": 5.155}
{"substituent": "isopropyl", "molecule": "CC(C)c1cocc1C(C)(C)C", "product": "CC(C)c1co[c]c1C(C)(C)C + [H]", "bond_dissociation_enthalpy_ev": 5.157}
{"substituent": "phenyl", "molecule": "CC(C)(C)c1cocc1-c1ccccc1", "product": "CC(C)(C)c1[c]occ1-c1ccccc1 + [H]", "bond_dissociation_enthalpy_ev": 5.158}
{"substituent": "hydroxymethyl", "molecule": "CC(C)(C)c1cocc1CO", "product": "CC(C)(C)c1[c]occ1CO + [H]", "bond_dissociation_enthalpy_ev": 5.158}
{"substituent": "mercapto", "molecule": "CC(C)(C)c1cocc1S", "product": "CC(C)(C)c1[c]occ1S + [H]", "bond_dissociation_enthalpy_ev": 5.160}
{"substituent": "methoxy", "molecule": "COc1cocc1C(C)(C)C", "product": "COc1co[c]c1C(C)(C)C + [H]", "bond_dissociation_enthalpy_ev": 5.164}
{"substituent": "acetamido", "molecule": "CC(=O)Nc1cocc1C(C)(C)C", "product": "CC(=O)Nc1co[c]c1C(C)(C)C + [H]", "bond_dissociation_enthalpy_ev": 5.165}
{"substituent": "hydroxy", "molecule": "CC(C)(C)c1cocc1O", "product": "CC(C)(C)c1[c]occ1O + [H]", "bond_dissociation_enthalpy_ev": 5.168}
{"substituent": "vinyl", "molecule": "C=Cc1cocc1C(C)(C)C", "product": "C=Cc1co[c]c1C(C)(C)C + [H]", "bond_dissociation_enthalpy_ev": 5.170}
{"substituent": "bromo", "molecule": "CC(C)(C)c1cocc1Br", "product": "CC(C)(C)c1[c]occ1Br + [H]", "bond_dissociation_enthalpy_ev": 5.175}
{"substituent": "acetoxy", "molecule": "CC(=O)Oc1cocc1C(C)(C)C", "product": "CC(=O)Oc1co[c]c1C(C)(C)C + [H]", "bond_dissociation_enthalpy_ev": 5.177}
{"substituent": "chloro", "molecule": "CC(C)(C)c1cocc1Cl", "product": "CC(C)(C)c1[c]occ1Cl + [H]", "bond_dissociation_enthalpy_ev": 5.179}
{"substituent": "fluoro", "molecule": "CC(C)(C)c1cocc1F", "product": "CC(C)(C)c1[c]occ1F + [H]", "bond_dissociation_enthalpy_ev": 5.180}
{"substituent": "H", "molecule": "CC(C)(C)c1ccoc1", "product": "CC(C)(C)c1[c]occ1 + [H]", "bond_dissociation_enthalpy_ev": 5.184}
{"substituent": "ethynyl", "molecule": "C#Cc1cocc1C(C)(C)C", "product": "C#Cc1co[c]c1C(C)(C)C + [H]", "bond_dissociation_enthalpy_ev": 5.192}
{"substituent": "acetyl", "molecule": "CC(=O)c1cocc1C(C)(C)C", "product": "CC(=O)c1co[c]c1C(C)(C)C + [H]", "bond_dissociation_enthalpy_ev": 5.192}
{"substituent": "carbamoyl", "molecule": "CC(C)(C)c1cocc1C(N)=O", "product": "CC(C)(C)c1[c]occ1C(N)=O + [H]", "bond_dissociation_enthalpy_ev": 5.193}
{"substituent": "methylsulfonyl", "molecule": "CC(C)(C)c1cocc1S(C)(=O)=O", "product": "CC(C)(C)c1[c]occ1S(C)(=O)=O + [H]", "bond_dissociation_enthalpy_ev": 5.194}
{"substituent": "trifluoromethyl", "molecule": "CC(C)(C)c1cocc1C(F)(F)F", "product": "CC(C)(C)c1[c]occ1C(F)(F)F + [H]", "bond_dissociation_enthalpy_ev": 5.199}
{"substituent": "formyl", "molecule": "CC(C)(C)c1cocc1C=O", "product": "CC(C)(C)c1[c]occ1C=O + [H]", "bond_dissociation_enthalpy_ev": 5.200}
{"substituent": "methoxycarbonyl", "molecule": "COC(=O)c1cocc1C(C)(C)C", "product": "COC(=O)c1co[c]c1C(C)(C)C + [H]", "bond_dissociation_enthalpy_ev": 5.200}
{"substituent": "nitro", "molecule": "CC(C)(C)c1cocc1[N+](=O)[O-]", "product": "CC(C)(C)c1[c]occ1[N+](=O)[O-] + [H]", "bond_dissociation_enthalpy_ev": 5.206}
{"substituent": "carboxy", "molecule": "CC(C)(C)c1cocc1C(=O)O", "product": "CC(C)(C)c1[c]occ1C(=O)O + [H]", "bond_dissociation_enthalpy_ev": 5.206}
{"substituent": "cyano", "molecule": "CC(C)(C)c1cocc1C#N", "product": "CC(C)(C)c1[c]occ1C#N + [H]", "bond_dissociation_enthalpy_ev": 5.226}

**Hydration of the carbonyl group with O**

{"substituent": "carbamoyl", "molecule": "NC(=O)CC(=O)CCl", "product": "NC(=O)CC(O)(O)CCl", "reaction_enthalpy_ev": -0.496}
{"substituent": "amino", "molecule": "NCC(=O)CCl", "product": "NCC(O)(O)CCl", "reaction_enthalpy_ev": -0.493}
{"substituent": "methylsulfonyl", "molecule": "CS(=O)(=O)CC(=O)CCl", "product": "CS(=O)(=O)CC(O)(O)CCl", "reaction_enthalpy_ev": -0.465}
{"substituent": "acetamido", "molecule": "CC(=O)NCC(=O)CCl", "product": "CC(=O)NCC(O)(O)CCl", "reaction_enthalpy_ev": -0.462}
{"substituent": "methoxycarbonyl", "molecule": "COC(=O)CC(=O)CCl", "product": "COC(=O)CC(O)(O)CCl", "reaction_enthalpy_ev": -0.449}
{"substituent": "dimethylamino", "molecule": "CN(C)CC(=O)CCl", "product": "CN(C)CC(O)(O)CCl", "reaction_enthalpy_ev": -0.447}
{"substituent": "methoxy", "molecule": "COCC(=O)CCl", "product": "COCC(O)(O)CCl", "reaction_enthalpy_ev": -0.423}
{"substituent": "acetoxy", "molecule": "CC(=O)OCC(=O)CCl", "product": "CC(=O)OCC(O)(O)CCl", "reaction_enthalpy_ev": -0.416}
{"substituent": "2-thienyl", "molecule": "O=C(CCl)Cc1cccs1", "product": "OC(O)(CCl)Cc1cccs1", "reaction_enthalpy_ev": -0.384}
{"substituent": "H", "molecule": "CC(=O)CCl", "product": "CC(O)(O)CCl", "reaction_enthalpy_ev": -0.347}
{"substituent": "aminomethyl", "molecule": "NCCC(=O)CCl", "product": "NCCC(O)(O)CCl", "reaction_enthalpy_ev": -0.345}
{"substituent": "dihydroxyboryl", "molecule": "O=C(CCl)CB(O)O", "product": "OB(O)CC(O)(O)CCl", "reaction_enthalpy_ev": -0.317}
{"substituent": "benzyl", "molecule": "O=C(CCl)CCc1ccccc1", "product": "OC(O)(CCl)CCc1ccccc1", "reaction_enthalpy_ev": -0.313}
{"substituent": "silyl", "molecule": "O=C(C[SiH3])CCl", "product": "OC(O)(C[SiH3])CCl", "reaction_enthalpy_ev": -0.303}